Geometry and vibrations (calculated, isolated molecules, Å, at the energy minimum)

**C=CCC[C@H](C)OC(C)=O, C8H14O2**

24
C=CCC[C@H](C)OC(C)=O C8H14O2
H 0.8920 3.3228 1.2532
H -0.7371 0.4594 -2.7495
H 1.9293 3.5125 -0.1814
H -0.3283 -1.1037 -3.6460
C 1.1500 -1.0068 1.9764
C -1.2526 -1.3287 -1.7639
H -1.8568 0.3518 -0.6077
C 1.0701 2.9960 0.2307
C 1.3226 1.5167 0.2138
C 0.3770 -0.5953 0.7424
H -1.5589 -0.7562 1.6239
C -0.7458 -0.6229 -2.7733
H 1.2265 -2.0927 2.0205
H 0.9077 -0.9062 -0.1566
O 0.2641 0.8478 0.7027
H -0.9947 -2.2119 0.8172
C -1.8308 -0.7344 -0.5180
C -1.0429 -1.1233 0.7343
O 2.3313 0.9890 -0.1796
H 0.1788 3.2255 -0.3493
H -2.8617 -1.0745 -0.3971
H 0.6405 -0.6584 2.8745
H -1.2358 -2.4132 -1.8192
H 2.1555 -0.5931 1.9519

Vibrational wavenumbers, cm⁻¹: 24, 46, 57, 85, 104, 138, 192, 217, 238, 302, 366, 408, 431, 459, 500, 612, 639, 658, 810, 850, 885, 937, 943, 959, 970, 1020, 1022, 1057, 1063, 1071, 1137, 1163, 1172, 1251, 1276, 1287, 1321, 1344, 1358, 1392, 1410, 1418, 1419, 1458, 1480, 1480, 1488, 1495, 1497, 1511, 1695, 1796, 3033, 3040, 3044, 3065, 3077, 3092, 3096, 3123, 3134, 3139, 3139, 3144, 3180, 3235
Zero-point energy: 547 kJ/mol
Entropy at 298.15 K (vibrations below 60 cm^-1 counted as 60): 455.8 J/(mol K)
Rotational constants (GHz): 1.616, 0.931, 0.739

**NC=C=CO, C3H5NO**

10
NC=C=CO C3H5NO
H -0.5871 0.0783 -1.9107
C -0.6867 0.0347 -0.8321
N -1.9812 -0.2541 -0.3944
H -2.4802 -0.9021 -0.9804
H -2.0404 -0.5034 0.5788
O 2.3621 -0.1313 1.1352
C 1.3623 0.6842 0.6682
H 1.5176 1.7050 0.9875
H 2.1893 -1.0193 0.8108
C 0.3445 0.3080 -0.0629

Vibrational wavenumbers, cm⁻¹: 123, 142, 292, 397, 470, 514, 610, 654, 838, 918, 924, 1109, 1200, 1239, 1281, 1397, 1520, 1654, 2021, 3152, 3192, 3563, 3673, 3818
Zero-point energy: 208 kJ/mol
Entropy at 298.15 K (vibrations below 60 cm^-1 counted as 60): 314.8 J/(mol K)
Rotational constants (GHz): 23.480, 2.229, 2.186

**CS[C@]12CCCC[C@@]1(C(=O)[C@H]1CN[C@@H]3N[C@@H]3[C@@H]1B(O)O)[C@H](F)C2, C15H24BFN2O3S**

47
CS[C@]12CCCC[C@@]1(C(=O)[C@H]1CN[C@@H]3N[C@@H]3[C@@H]1B(O)O)[C@H](F)C2 C15H24BFN2O3S
H -1.0594 1.9274 -2.1741
N -1.3048 -0.7698 -4.3024
C 0.6339 -1.7471 0.8219
C 0.9863 0.8285 3.2128
C 2.4169 1.5193 1.2836
H -1.1378 -0.1356 5.0032
S -1.5075 -0.1674 2.6107
C 2.0174 0.2932 0.4803
C -0.8235 -0.0442 -1.3911
H 1.8664 -1.7467 2.6291
H 2.7716 2.0041 3.3642
O -0.7296 1.6741 0.2559
C 0.5874 -0.2039 0.8017
H -1.8168 1.3559 -4.4212
C -0.3610 0.5692 -0.0867
O 1.5771 2.1121 -2.6536
C -0.7094 0.9661 -2.5553
C -2.2969 -0.4513 -1.2092
B 0.7990 1.0599 -3.0362
H -2.8727 0.4619 -1.0452
H 0.3822 1.7362 3.1683
H -1.4624 -0.7532 -5.3037
H 1.4179 -2.2113 0.2257
H 2.4680 2.0299 -3.0034
F -0.5518 -2.3736 0.4753
C 2.4036 1.1704 2.7656
C 0.8165 -1.6821 2.3441
H -2.4171 -1.0822 -0.3320
H -1.1551 -1.8014 4.3705
C -2.5934 -0.5223 -3.6073
H 2.0910 0.4789 -0.5931
H 0.9841 0.4880 4.2510
C -1.5950 0.5626 -3.7180
H 0.6680 -0.5853 -4.0084
H 1.7242 2.3396 1.0838
H 2.7273 -0.5085 0.7047
H -2.5307 -2.1173 -2.3748
H 3.0823 0.3305 2.9451
H -3.4502 -0.4770 -4.2685
O 1.3506 0.0669 -3.7866
C 0.2972 -0.2167 2.3447
H 3.4103 1.8443 0.9725
H 0.2422 -2.4159 2.9028
C -1.6013 -0.8121 4.2891
H -2.6612 -0.8911 4.5203
H -0.2448 -0.9473 -1.5984
N -2.8390 -1.1555 -2.3577

Vibrational wavenumbers, cm⁻¹: 21, 41, 44, 58, 78, 80, 95, 115, 134, 149, 160, 178, 182, 199, 221, 224, 238, 265, 286, 299, 303, 325, 344, 353, 379, 397, 406, 435, 459, 494, 502, 508, 547, 592, 624, 638, 673, 693, 727, 740, 747, 771, 778, 781, 806, 812, 834, 852, 865, 878, 901, 928, 941, 955, 970, 972, 977, 984, 993, 996, 1011, 1023, 1032, 1054, 1062, 1076, 1081, 1102, 1118, 1131, 1132, 1142, 1171, 1173, 1181, 1193, 1206, 1216, 1221, 1249, 1265, 1274, 1281, 1284, 1305, 1306, 1314, 1332, 1350, 1356, 1364, 1373, 1379, 1383, 1388, 1392, 1396, 1404, 1411, 1447, 1458, 1462, 1475, 1483, 1484, 1492, 1492, 1496, 1501, 1507, 1741, 3016, 3020, 3033, 3043, 3043, 3046, 3058, 3069, 3071, 3075, 3078, 3086, 3089, 3094, 3129, 3131, 3136, 3140, 3141, 3151, 3509, 3551, 3655, 3838
Zero-point energy: 1037 kJ/mol
Entropy at 298.15 K (vibrations below 60 cm^-1 counted as 60): 648.2 J/(mol K)
Rotational constants (GHz): 0.404, 0.191, 0.155

**Oc1nc2ccc(Br)cc2[nH]1, C7H5BrN2O**

16
Oc1nc2ccc(Br)cc2[nH]1 C7H5BrN2O
N 0.5763 0.6798 1.7713
C -0.0975 -0.6397 0.0130
C -0.2294 1.4240 -1.7927
C 0.4622 -0.5605 2.1310
Br -1.0863 -0.2184 -3.9459
C -0.5473 0.1147 -2.1639
C 0.2261 0.6657 0.4225
H -0.0656 -2.4044 1.2526
H -0.7423 -1.9557 -1.5906
C -0.4903 -0.9532 -1.2793
O 0.6913 -1.0591 3.3468
H 0.4071 2.7199 -0.1936
C 0.1618 1.7112 -0.4908
H -0.2934 2.2103 -2.5294
N 0.0667 -1.4161 1.1486
H 0.9606 -0.3187 3.9003

Vibrational wavenumbers, cm⁻¹: 86, 171, 187, 267, 272, 339, 366, 401, 440, 448, 524, 550, 601, 692, 703, 730, 761, 828, 858, 866, 926, 960, 1040, 1074, 1142, 1193, 1231, 1251, 1298, 1329, 1358, 1484, 1496, 1562, 1617, 1630, 1685, 3206, 3212, 3219, 3682, 3814
Zero-point energy: 296 kJ/mol
Entropy at 298.15 K (vibrations below 60 cm^-1 counted as 60): 391.8 J/(mol K)
Rotational constants (GHz): 3.131, 0.347, 0.312